Calculated positions (Å), a relaxed molecule. Atoms in the order of the SMILES, hydrogens last

# C=C[C@@H](N/C=C\[C@H]1CO1)c1ccc([N+](=O)[O-])cc1

{"atoms": ["C", "C", "C", "N", "C", "C", "C", "C", "O", "C", "C", "C", "C", "N", "O", "O", "C", "C", "H", "H", "H", "H", "H", "H", "H", "H", "H", "H", "H", "H", "H", "H"],
 "positions": [[2.991, -0.615, 1.822], [1.695, -0.654, 2.124], [0.642, 0.244, 1.538], [1.191, 1.097, 0.497], [0.382, 2.132, 0.052], [0.299, 2.61, -1.2], [1.008, 2.093, -2.389], [2.472, 2.078, -2.502], [1.75, 0.864, -2.261], [-0.539, -0.568, 1.031], [-1.838, -0.263, 1.429], [-2.924, -0.962, 0.917], [-2.682, -1.971, 0.001], [-3.821, -2.721, -0.543], [-4.942, -2.384, -0.191], [-3.579, -3.637, -1.316], [-1.401, -2.301, -0.419], [-0.332, -1.591, 0.103], [3.684, -1.301, 2.284], [3.385, 0.108, 1.123], [1.328, -1.385, 2.836], [0.273, 0.902, 2.331], [1.587, 0.577, -0.277], [-0.203, 2.606, 0.83], [-0.344, 3.462, -1.369], [0.454, 2.149, -3.319], [3.057, 2.431, -1.663], [2.937, 2.136, -3.478], [-2.007, 0.53, 2.146], [-3.937, -0.739, 1.212], [-1.261, -3.096, -1.135], [0.675, -1.832, -0.211]]}

Angles: C1–C2–C3 125°, C2–C3–N4 111°, C2–C3–C10 111°, N4–C3–C10 112°, C3–N4–C5 117°, N4–C5–C6 127°, C5–C6–C7 127°, C6–C7–C8 123°, C6–C7–O9 118°, C8–C7–O9 59°, C7–C8–O9 60°, C7–O9–C8 61°, C3–C10–C11 121°, C3–C10–C18 120°, C11–C10–C18 119°, C10–C11–C12 121°, C11–C12–C13 118°, C12–C13–N14 119°, C12–C13–C17 122°, N14–C13–C17 119°, C13–N14–O15 118°, C13–N14–O16 118°, O15–N14–O16 125°, C13–C17–C18 118°, C10–C18–C17 121°

C3 [C@@H]: H22, N4, C10 clockwise seen from C2
C5=C6 Z: N4 and C7 on the same side